**Bond dissociation enthalpies of CC(=O)CC(CCC#N)c1ccccc1 (computed, isolated molecules, 298.15 K, machine-learned potential, ±0.6 kcal/mol)**

bond: radicals formed | bond dissociation enthalpy (kcal/mol)
C-C: methyl radical, [CH3] + N#CCCC(C[C]=O)c1ccccc1 | 85.1
C-C: acetyl radical, C[C]=O + [CH2]C(CCC#N)c1ccccc1 | 83.2
C-C: [CH2]C(C)=O + N#CCC[CH]c1ccccc1 | 72.5
C-C: CC(=O)C[CH]c1ccccc1 + [CH2]CC#N | 78.9
C-C: [CH2]C(CC(C)=O)c1ccccc1 + [CH2]C#N | 83.9
C-C: [CH2]CC(CC(C)=O)c1ccccc1 + [C]#N | 121.6
C-C: CC(=O)C[CH]CCC#N + phenyl radical, [c]1ccccc1 | 100.9
C-H: [CH2]C(=O)CC(CCC#N)c1ccccc1 + hydrogen atom, [H] | 96.3
C-H: CC(=O)[CH]C(CCC#N)c1ccccc1 + hydrogen atom, [H] | 92.1
C-H: CC(=O)C[C](CCC#N)c1ccccc1 + hydrogen atom, [H] | 88.5
C-H: CC(=O)CC([CH]CC#N)c1ccccc1 + hydrogen atom, [H] | 100.3
C-H: CC(=O)CC(C[CH]C#N)c1ccccc1 + hydrogen atom, [H] | 92.3
C-H: CC(=O)CC(CCC#N)c1[c]cccc1 + hydrogen atom, [H] | 111.6
C-H: CC(=O)CC(CCC#N)c1c[c]ccc1 + hydrogen atom, [H] | 112.3
C-H: CC(=O)CC(CCC#N)c1cc[c]cc1 + hydrogen atom, [H] | 113.1